Computed reaction energies (gas phase, 298.15 K, ±0.5 kcal/mol)

{"reaction": "C#CCCCCl ⇌ allylacetylene, C#CCC=C + hydrogen chloride, Cl", "type": "loss of hydrogen chloride", "reaction_enthalpy_kcal_per_mol": 15.8, "gibbs_energy_of_reaction_kcal_per_mol": 5.3}
{"reaction": "C#CCCCF + chlorine, ClCl ⇌ C#CCCC(F)Cl + hydrogen chloride, Cl", "type": "chlorination of a saturated carbon", "reaction_enthalpy_kcal_per_mol": -31.3, "gibbs_energy_of_reaction_kcal_per_mol": -30.6}
{"reaction": "C#CCCCN(C)C + chlorine, ClCl ⇌ C#CC(Cl)CCN(C)C + hydrogen chloride, Cl", "type": "chlorination of a saturated carbon", "reaction_enthalpy_kcal_per_mol": -27.7, "gibbs_energy_of_reaction_kcal_per_mol": -27.1}
{"reaction": "C#CCCCOC + methane, C ⇌ C#CCCC + dimethyl ether, COC", "type": "exchange of groups with methane", "reaction_enthalpy_kcal_per_mol": 6.1, "gibbs_energy_of_reaction_kcal_per_mol": 4.6}